## Calculated geometry and vibrations (isolated molecules, Å, at the energy minimum)

### O=C(O)Cc1cc(=O)[nH]c(=O)[nH]1, C6H6N2O4

Vibrational wavenumbers, cm⁻¹: 32, 50, 113, 150, 175, 211, 276, 356, 398, 495, 523, 561, 570, 578, 639, 648, 677, 696, 743, 766, 770, 832, 909, 960, 968, 1025, 1053, 1166, 1183, 1237, 1250, 1317, 1361, 1403, 1427, 1436, 1466, 1536, 1691, 1773, 1804, 1810, 3050, 3156, 3246, 3571, 3612, 3754
Zero-point energy: 343 kJ/mol
Entropy at 298.15 K (vibrations below 60 cm^-1 counted as 60): 422.8 J/(mol K)
Rotational constants (GHz): 1.680, 0.601, 0.460

18
O=C(O)Cc1cc(=O)[nH]c(=O)[nH]1
O -0.4433 -2.5860 0.8735
C -0.3127 -2.3897 -0.3086
O 0.1648 -3.3082 -1.1557
C -0.6985 -1.1113 -1.0121
C -0.1899 0.1295 -0.3344
C 0.3550 1.1489 -1.0266
C 0.7735 2.3581 -0.3366
O 1.2627 3.3364 -0.8610
N 0.5659 2.3199 1.0428
C 0.0421 1.2845 1.7867
O -0.0614 1.3152 2.9908
N -0.3622 0.2058 1.0258
H 0.3546 -4.0995 -0.6336
H -0.3579 -1.1307 -2.0417
H -1.7914 -1.0876 -1.0150
H 0.4832 1.1056 -2.0949
H 0.8575 3.1305 1.5669
H -0.6421 -0.6214 1.5335

### O=c1cc(-c2ccc(C(F)(F)F)cc2)[nH]c(=O)[nH]1, C11H7F3N2O2

Vibrational wavenumbers, cm⁻¹: 4, 42, 51, 73, 124, 147, 168, 184, 202, 247, 323, 384, 395, 411, 420, 429, 503, 523, 550, 577, 585, 595, 621, 634, 654, 691, 696, 738, 763, 768, 786, 841, 859, 870, 888, 983, 997, 1002, 1016, 1037, 1085, 1097, 1133, 1185, 1210, 1213, 1251, 1272, 1311, 1344, 1354, 1359, 1403, 1432, 1438, 1516, 1560, 1622, 1667, 1682, 1772, 1807, 3187, 3200, 3211, 3220, 3249, 3611, 3639
Zero-point energy: 453 kJ/mol
Entropy at 298.15 K (vibrations below 60 cm^-1 counted as 60): 508.9 J/(mol K)
Rotational constants (GHz): 1.193, 0.164, 0.150

25
O=c1cc(-c2ccc(C(F)(F)F)cc2)[nH]c(=O)[nH]1
O -4.2370 1.5388 -1.7513
C -3.3338 1.5250 -0.9425
C -2.1510 0.6830 -1.0110
C -1.2073 0.7513 -0.0483
C 0.0244 -0.0603 -0.0546
C 1.2374 0.4878 0.3703
C 2.3955 -0.2746 0.3511
C 2.3455 -1.5926 -0.0899
C 3.5979 -2.4201 -0.0560
F 3.5153 -3.4888 -0.8508
F 4.6651 -1.7125 -0.4404
F 3.8523 -2.8663 1.1816
C 1.1447 -2.1495 -0.5126
C -0.0125 -1.3834 -0.4949
N -1.3497 1.6290 1.0043
C -2.4373 2.4629 1.1795
O -2.5492 3.1962 2.1345
N -3.3666 2.3708 0.1698
H -2.0418 0.0380 -1.8660
H 1.2873 1.5217 0.6842
H 3.3356 0.1560 0.6637
H 1.1128 -3.1750 -0.8485
H -0.9521 -1.8171 -0.8055
H -0.7010 1.6126 1.7727
H -4.1747 2.9672 0.2607

### O=c1cc(CF)[nH]c(=O)[nH]1, C5H5FN2O2

Vibrational wavenumbers, cm⁻¹: 62, 127, 154, 168, 232, 350, 395, 499, 525, 547, 590, 612, 675, 708, 739, 768, 836, 951, 998, 1040, 1056, 1076, 1192, 1249, 1271, 1354, 1402, 1414, 1429, 1507, 1537, 1699, 1778, 1812, 3069, 3142, 3244, 3611, 3631
Zero-point energy: 284 kJ/mol
Entropy at 298.15 K (vibrations below 60 cm^-1 counted as 60): 383.6 J/(mol K)
Rotational constants (GHz): 1.994, 1.074, 0.711

15
O=c1cc(CF)[nH]c(=O)[nH]1
O -2.6713 -1.5577 0.1319
C -1.6320 -0.9457 0.2496
C -0.8048 -0.4614 -0.8457
C 0.3391 0.1943 -0.5805
C 1.2938 0.6341 -1.6447
F 1.8555 1.8502 -1.2945
N 0.7464 0.4350 0.7070
C 0.0178 0.0649 1.8207
O 0.3621 0.3289 2.9484
N -1.1272 -0.6384 1.5155
H -1.1335 -0.6486 -1.8543
H 2.1075 -0.0843 -1.7432
H 0.7794 0.7445 -2.5953
H 1.5478 1.0190 0.8803
H -1.6805 -0.9350 2.3048

### O=c1cc(Cc2ccccc2)[nH]c(=O)[nH]1, C11H10N2O2

Vibrational wavenumbers, cm⁻¹: 25, 26, 52, 140, 159, 185, 206, 258, 344, 389, 410, 462, 516, 524, 542, 556, 586, 623, 631, 669, 694, 716, 741, 769, 774, 825, 848, 862, 927, 941, 958, 991, 1011, 1019, 1022, 1048, 1050, 1102, 1174, 1179, 1196, 1201, 1227, 1250, 1318, 1344, 1359, 1366, 1403, 1435, 1477, 1490, 1524, 1534, 1634, 1654, 1691, 1772, 1803, 3048, 3109, 3170, 3173, 3191, 3200, 3212, 3244, 3612, 3615
Zero-point energy: 516 kJ/mol
Entropy at 298.15 K (vibrations below 60 cm^-1 counted as 60): 459.5 J/(mol K)
Rotational constants (GHz): 1.249, 0.341, 0.308

25
O=c1cc(Cc2ccccc2)[nH]c(=O)[nH]1
O -3.3309 3.1537 1.0833
C -2.4881 2.2848 1.1653
C -2.3278 1.1682 0.2494
C -1.3511 0.2611 0.4455
C -1.1292 -0.9374 -0.4315
C 0.3067 -1.0608 -0.8795
C 1.1190 -2.0853 -0.4012
C 2.4534 -2.1724 -0.7921
C 2.9832 -1.2330 -1.6662
C 2.1765 -0.2057 -2.1495
C 0.8483 -0.1191 -1.7561
N -0.4914 0.3801 1.5128
C -0.5295 1.4116 2.4279
O 0.2651 1.5164 3.3348
N -1.5583 2.2995 2.2085
H -3.0157 1.0876 -0.5753
H -1.4139 -1.8322 0.1260
H -1.7969 -0.8579 -1.2878
H 0.7060 -2.8254 0.2729
H 3.0729 -2.9734 -0.4149
H 4.0175 -1.2985 -1.9714
H 2.5837 0.5270 -2.8315
H 0.2249 0.6851 -2.1263
H 0.2978 -0.2403 1.5965
H -1.6224 3.0661 2.8605

### O=c1cc(F)[nH]c(=O)[nH]1, C4H3FN2O2

Vibrational wavenumbers, cm⁻¹: 135, 158, 207, 354, 387, 465, 497, 517, 611, 637, 643, 681, 729, 763, 819, 963, 1014, 1055, 1212, 1238, 1329, 1405, 1425, 1539, 1727, 1781, 1818, 3273, 3614, 3650
Zero-point energy: 207 kJ/mol
Entropy at 298.15 K (vibrations below 60 cm^-1 counted as 60): 350.4 J/(mol K)
Rotational constants (GHz): 2.053, 1.849, 0.973

12
O=c1cc(F)[nH]c(=O)[nH]1
O -1.6495 -1.9973 -0.5845
C -0.8827 -1.1119 -0.2786
C 0.0256 -1.1369 0.8545
C 0.8135 -0.0737 1.0480
F 1.6798 0.0149 2.0411
N 0.8170 1.0318 0.2523
C -0.0146 1.1567 -0.8506
O -0.0123 2.1370 -1.5544
N -0.8206 0.0613 -1.0450
H 0.0525 -1.9934 1.5035
H 1.4336 1.8010 0.4507
H -1.4425 0.1104 -1.8371